Geometry, computed (gas phase, Å, at the energy minimum):

CC(=O)N[C@@]1(C(=O)Oc2ccnnn2)CC[C@@H](F)CC1, C12H15FN4O3

Rotational constants (GHz): 0.566, 0.231, 0.191

35
CC(=O)N[C@@]1(C(=O)Oc2ccnnn2)CC[C@@H](F)CC1 C12H15FN4O3
F 0.7249 -3.5892 2.2419
H 3.8423 1.6182 -1.6901
H -0.9349 1.7081 -2.4976
H 1.8843 -2.2675 0.2042
O -0.7572 1.3318 0.1620
O 1.3057 0.8384 -1.8351
C -0.8037 -1.7954 2.1669
C 2.0171 0.9555 -0.8467
H -2.7119 3.2994 -3.4222
H 2.3035 0.4553 1.1162
C -1.6768 2.0941 -0.5060
H -1.0461 -2.8316 -0.4299
N 1.7382 0.2948 0.3021
C -2.6067 3.0934 -2.3671
O -1.3913 -0.5147 -0.9716
H 0.0040 0.2077 2.3332
N -3.4103 3.5631 -0.2698
C -0.1170 -3.0425 0.0976
H -1.7479 -1.4766 1.7193
H 1.2035 -1.0891 2.4118
N -3.4676 3.7444 -1.5687
H 3.8160 1.7524 0.0810
H -0.9718 -1.9040 3.2375
C 3.2254 1.8520 -0.8264
H 2.8894 2.8824 -0.9238
C 0.2858 -0.7597 1.9186
C -0.6066 0.0364 -0.2592
C -0.4236 -3.1365 1.5748
C 0.9196 -1.9629 -0.2046
H 0.2513 -4.0074 -0.2502
C -1.6520 2.2297 -1.8829
H 1.0371 -1.8359 -1.2798
C 0.6001 -0.6010 0.4239
H -1.1994 -3.8781 1.7641
N -2.5233 2.7350 0.2767

CC(=O)C[C@H](CN)c1ccccc1, C11H15NO

Rotational constants (GHz): 1.675, 0.407, 0.399

28
CC(=O)C[C@H](CN)c1ccccc1 C11H15NO
H -2.6939 -0.6036 -0.9131
C 0.4752 2.5704 0.4929
H -0.9247 -0.9529 2.0689
H 2.3263 2.8228 1.4931
C 0.6472 1.1957 -0.1260
C -0.0911 -0.3282 1.7295
N 0.2388 0.7661 2.6397
H 0.4808 0.4035 3.5513
H 1.4890 4.3490 1.1031
C -2.0209 -2.2918 -2.0557
H 0.5806 1.3361 -1.2091
H 0.7859 -0.9752 1.6592
C -0.4213 0.2040 0.3338
C -0.9391 -3.0921 -2.4012
H 1.4629 -1.5539 -0.5759
H -2.9987 -2.4941 -2.4699
C -1.8488 -1.2267 -1.1763
C 0.3147 -2.8198 -1.8629
C -0.5987 -0.9438 -0.6293
C 1.7330 3.3526 0.7482
H 2.3265 3.4145 -0.1650
H -1.3637 0.7537 0.3875
H -1.0696 -3.9197 -3.0837
H 1.6494 0.8208 0.0881
H -0.5593 1.3771 2.7620
H 1.1628 -3.4361 -2.1272
C 0.4811 -1.7556 -0.9852
O -0.6246 3.0273 0.7231

CC(C)(S)CBr, C4H9BrS

Rotational constants (GHz): 3.962, 0.842, 0.823

15
CC(C)(S)CBr C4H9BrS
C 0.6545 -1.0702 0.6758
H 1.0114 0.2238 -1.7727
H -2.0042 -0.4358 1.5223
H -0.7870 2.0135 0.0313
H -0.6995 0.5825 -2.0479
H 0.4659 -1.0744 1.7452
H -0.1498 -1.0971 -1.9492
H 0.5250 -2.0684 0.2720
C -0.0060 -0.0930 -1.5498
C -0.2326 -0.0643 -0.0432
Br 2.5645 -0.6763 0.4978
C -0.0748 1.3439 0.5091
S -1.9515 -0.6569 0.2028
H -0.2509 1.3641 1.5849
H 0.9350 1.7086 0.3216

CSc1nc(O)cs1, C4H5NOS2

Rotational constants (GHz): 2.531, 1.122, 0.781

13
CSc1nc(O)cs1 C4H5NOS2
H -2.2279 -1.2570 0.0920
C -1.9802 -1.1714 1.1451
H -0.4174 2.1184 -1.6774
C 0.9370 1.0586 -0.9516
O 0.5412 2.0770 -1.7422
S -0.2973 -1.7343 1.4369
H -2.6148 -1.8273 1.7356
C 2.2296 0.6807 -0.7724
N -0.0163 0.3460 -0.2753
H 3.1181 1.1012 -1.2057
C 0.5518 -0.5931 0.4319
H -2.0956 -0.1429 1.4713
S 2.2718 -0.6558 0.3119

CC(C)(C)[C@]12C[C@@H](Br)[C@@]1(Sc1ccccc1)C2, C15H19BrS

Rotational constants (GHz): 0.381, 0.277, 0.181

36
CC(C)(C)[C@]12C[C@@H](Br)[C@@]1(Sc1ccccc1)C2 C15H19BrS
H -1.2116 -2.9450 1.2237
C 0.2545 -1.3605 0.7119
H 2.8692 -2.0592 2.7984
C -0.4937 -2.6709 0.4529
H -2.6636 0.7366 -1.0255
C -1.1284 4.1742 -1.9054
C -2.2284 1.6989 -1.2558
H -4.0478 2.7713 -0.9202
S 0.1773 0.3827 -1.7329
H -1.7439 -0.5366 1.3066
H 2.5318 -1.3257 -0.8614
H 1.6185 0.5822 2.2364
C -0.3351 3.0336 -1.9385
H -0.6957 5.1322 -2.1575
Br -3.0510 -2.0949 -0.9827
H 3.2199 0.1485 1.6406
H -3.0783 4.9761 -1.4958
C -0.8849 1.7920 -1.6170
H -0.7309 -2.4832 -1.7390
H 0.1414 -3.5229 0.2232
H -0.3979 0.6904 1.1480
C 2.5862 -1.9120 0.0566
C 1.7039 -1.2948 1.1434
C -0.7690 -0.2929 0.8992
H 0.7110 3.1035 -2.2044
C 2.1568 0.1415 1.3973
H 3.6263 -1.9365 0.3840
C 1.8407 -2.0996 2.4379
H 2.2859 -2.9355 -0.1704
C -1.1004 -2.0431 -0.8193
H 1.1908 -1.6963 3.2154
C -3.0078 2.8489 -1.2052
C -2.4651 4.0872 -1.5320
C -0.4647 -0.7109 -0.5135
H 2.0054 0.7676 0.5181
H 1.5787 -3.1470 2.2831

CN(c1nnno1)[Si](C)(C)CN(C(=O)c1c[nH]nn1)[C@H](N)B(O)O, C9H18BN9O4Si

Rotational constants (GHz): 0.397, 0.157, 0.126

42
CN(c1nnno1)[Si](C)(C)CN(C(=O)c1c[nH]nn1)[C@H](N)B(O)O C9H18BN9O4Si
C -2.8702 0.9476 0.8035
C 3.9518 0.2769 -2.2180
N 2.8385 -0.1050 -1.3466
H 4.1577 -0.5063 -2.9461
C -1.2797 -1.5492 0.4848
Si 1.3574 0.8836 -1.0691
N 3.9307 -3.0396 0.1629
H -0.7771 -0.3792 3.6123
H -0.3404 -2.0966 0.3642
H -2.1090 -3.3331 -0.1576
N -3.5240 -0.0835 1.4075
C 1.4621 1.5456 0.6575
O 4.1306 -1.9322 -0.7567
C 3.0193 -1.2193 -0.6310
N -4.5224 0.3813 2.0986
H 4.8575 0.4543 -1.6390
H 2.4438 1.9936 0.8220
H -3.2280 -2.1859 0.2866
H 1.4785 1.8056 -3.3748
C -0.0818 -0.3073 -1.3540
B -1.3730 -1.3648 2.0653
N -4.5152 1.7124 1.9339
H 2.2370 2.9076 -2.2161
O -0.7403 -0.3134 2.6554
H -2.3610 -3.0101 2.3500
H -5.2218 2.2627 2.3889
C -1.7036 0.8540 -0.0990
H -3.3241 3.1362 0.8642
H 3.6893 1.1854 -2.7467
N -2.3259 -2.3490 -0.1396
H -0.5875 -0.0138 -2.2781
C 1.4109 2.2116 -2.3646
H 0.4770 2.7674 -2.2849
N 2.8130 -2.8616 0.6829
H 0.2729 -1.3273 -1.4744
H 1.3105 0.7551 1.3916
N 2.1752 -1.7441 0.2435
C -3.5112 2.1151 1.1347
O -1.8960 -2.3428 2.8566
H 0.7006 2.3084 0.8141
N -1.0535 -0.3077 -0.2595
O -1.3687 1.8674 -0.7253